**Dissociation curves (calculated, isolated molecules, molecules kept rigid in the shapes that they have in contact, zero with the same shapes far apart, machine-learned potential, ±0.1 kcal/mol)**

**CC(=O)[O-] and C, O···H**

distance (Å): interaction energy (kcal/mol)
- 1.90: -1.8
- 2.10: -3.2
- 2.30: -3.5
- 2.50: -3.3
- 2.70: -3.0
- 3.00: -2.4
- 3.30: -1.9
- 3.80: -1.2
- 4.30: -0.8
- 5.30: -0.4
- 6.30: -0.2
- 8.30: -0.1

**O and O=C=O, O···C**

- 2.36: -0.8
- 2.56: -2.6
- 2.76: -3.0
- 2.96: -2.8
- 3.16: -2.4
- 3.46: -1.7
- 3.76: -1.2
- 4.26: -0.7
- 4.76: -0.4
- 5.76: -0.2
- 6.76: -0.1
- 8.76: 0.0

**[OH-] and CC(C)=O, O···H**

- 1.58: -18.3
- 1.78: -22.1
- 1.98: -23.0
- 2.18: -22.4
- 2.38: -21.1
- 2.68: -18.5
- 2.98: -15.9
- 3.48: -12.0
- 3.98: -9.1
- 4.98: -5.5
- 5.98: -3.7
- 7.98: -1.9

**CC(=O)CC=S and OC=O, O···H**

- 1.44: -1.4
- 1.64: -6.1
- 1.84: -7.0
- 2.04: -6.5
- 2.24: -5.5
- 2.54: -4.0
- 2.84: -2.8
- 3.34: -1.5
- 3.84: -0.8
- 4.84: -0.3
- 5.84: -0.1
- 7.84: -0.1